# Conformers (calculated, gas phase, atoms numbered as in the SMILES, hydrogens last, machine-learned potential, ±0.1 kcal/mol)

## N#C/C=N/CCc1ccccc1

conformer,shape,relative energy (kcal/mol)
1,C3-N4-C5-C6 106°; N4-C5-C6-C7 -67°; C5-C6-C7-C8 -84°,0.00
2,C3-N4-C5-C6 127°; N4-C5-C6-C7 67°; C5-C6-C7-C8 91°,2.07

## CP(C)[C@@]1([Si](C)(C)C)NCC[C@@H]1S(N)(=O)=O

conformer,shape,relative energy (kcal/mol)
1,C1-P2-C4-Si5 89°; P2-C4-Si5-C6 -67°; C11-C12-S13-N14 62°; C12-S13-N14-H38 121°,0.00
2,C1-P2-C4-Si5 -90°; P2-C4-Si5-C6 -178°; C11-C12-S13-N14 -177°; C12-S13-N14-H38 96°,0.45
3,C1-P2-C4-Si5 -177°; P2-C4-Si5-C6 60°; C11-C12-S13-N14 73°; C12-S13-N14-H38 112°,0.69
4,C1-P2-C4-Si5 167°; P2-C4-Si5-C6 65°; C11-C12-S13-N14 66°; C12-S13-N14-H38 114°,0.70
5,C1-P2-C4-Si5 -171°; P2-C4-Si5-C6 -73°; C11-C12-S13-N14 176°; C12-S13-N14-H38 -126°,1.66

## CP(C)[C@@]1([Si](C)(C)C)NCC[C@H]1S(N)(=O)=O

conformer,shape,relative energy (kcal/mol)
1,C1-P2-C4-Si5 -163°; P2-C4-Si5-C6 96°; C11-C12-S13-N14 170°; C12-S13-N14-H38 -92°,0.00
2,C1-P2-C4-Si5 -161°; P2-C4-Si5-C6 94°; C11-C12-S13-N14 61°; C12-S13-N14-H38 64°,0.38
3,C1-P2-C4-Si5 25°; P2-C4-Si5-C6 55°; C11-C12-S13-N14 50°; C12-S13-N14-H38 55°,0.75
4,C1-P2-C4-Si5 -67°; P2-C4-Si5-C6 -147°; C11-C12-S13-N14 -66°; C12-S13-N14-H38 -115°,1.41
5,C1-P2-C4-Si5 -66°; P2-C4-Si5-C6 94°; C11-C12-S13-N14 -66°; C12-S13-N14-H38 121°,1.73